**Isomers of C10H10OS, computed (isolated molecules, 298.15 K, ±0.01 eV)**

| isomer | relative enthalpy (eV) |
| --- | --- |
| O=C[C@@H](/C=C/S)c1ccccc1 | 0.027 |
| O=C[C@@H](/C=C\S)c1ccccc1 | 0.000 |